# Bond lengths and angles (calculated, isolated molecules, atoms numbered as in the SMILES, hydrogens last)

## CC(=O)N[SiH2]OCCN

bond: length (Å)
C1-C2: 1.505
C2=O3: 1.223
C2-N4: 1.362
N4-Si5: 1.743
Si5-O6: 1.642
O6-C7: 1.421
C7-C8: 1.512
C8-N9: 1.466

angle: value (degrees)
C1-C2-O3: 123.1
C1-C2-N4: 117.5
O3-C2-N4: 119.4
C2-N4-Si5: 117.2
N4-Si5-O6: 105.2
Si5-O6-C7: 120.5
O6-C7-C8: 109.5
C7-C8-N9: 109.9

## CC(=O)N[SiH2]OCF

bond: length (Å)
C1-C2: 1.504
C2=O3: 1.220
C2-N4: 1.370
N4-Si5: 1.740
Si5-O6: 1.637
O6-C7: 1.383
C7-F8: 1.378

angle: value (degrees)
C1-C2-O3: 123.2
C1-C2-N4: 117.1
O3-C2-N4: 119.7
C2-N4-Si5: 118.5
N4-Si5-O6: 111.5
Si5-O6-C7: 123.8
O6-C7-F8: 109.2

## CC(=O)OCO[SiH2]CCO

bond: length (Å)
C1-C2: 1.496
C2=O3: 1.207
C2-O4: 1.344
O4-C5: 1.423
C5-O6: 1.386
O6-Si7: 1.658
Si7-C8: 1.863
C8-C9: 1.521
C9-O10: 1.424

angle: value (degrees)
C1-C2-O3: 124.9
C1-C2-O4: 110.9
O3-C2-O4: 124.2
C2-O4-C5: 116.8
O4-C5-O6: 108.7
C5-O6-Si7: 123.4
O6-Si7-C8: 109.8
Si7-C8-C9: 110.1
C8-C9-O10: 108.7

## CC(=O)OCO[SiH2]OC(C)=O

bond: length (Å)
C1-C2: 1.497
C2=O3: 1.204
C2-O4: 1.350
O4-C5: 1.422
C5-O6: 1.391
O6-Si7: 1.631
Si7-O8: 1.681
O8-C9: 1.345
C9-C10: 1.496
C9=O11: 1.208

angle: value (degrees)
C1-C2-O3: 125.6
C1-C2-O4: 111.2
O3-C2-O4: 123.3
C2-O4-C5: 114.7
O4-C5-O6: 109.6
C5-O6-Si7: 123.5
O6-Si7-O8: 109.4
Si7-O8-C9: 117.4
O8-C9-C10: 112.8
O8-C9-O11: 121.9
C10-C9-O11: 125.3

## CC(=O)OCO[SiH2][Si](C)(C)C

bond: length (Å)
C1-C2: 1.496
C2=O3: 1.204
C2-O4: 1.350
O4-C5: 1.421
C5-O6: 1.385
O6-Si7: 1.663
Si7-Si8: 2.343
Si8-C9: 1.871
Si8-C10: 1.878
Si8-C11: 1.869

angle: value (degrees)
C1-C2-O3: 125.6
C1-C2-O4: 111.0
O3-C2-O4: 123.4
C2-O4-C5: 115.2
O4-C5-O6: 109.2
C5-O6-Si7: 123.2
O6-Si7-Si8: 117.4
Si7-Si8-C9: 112.5
Si7-Si8-C10: 104.0
Si7-Si8-C11: 111.2
C9-Si8-C10: 108.9
C9-Si8-C11: 110.5
C10-Si8-C11: 109.5